Geometry (computed, gas phase, Å, at the energy minimum)

C=C[C@@H](S/C=C\[C@H]1CO1)C(N)=O, C8H11NO2S

Rotational constants (GHz): 1.101, 0.580, 0.576

23
C=C[C@@H](S/C=C\[C@H]1CO1)C(N)=O C8H11NO2S
C 1.3621 2.9590 -1.2987
C 0.9130 1.8243 -1.8313
C 0.3815 0.6932 -1.0088
S -1.4350 0.6846 -1.2721
C -1.8950 -0.8765 -0.5904
C -1.6741 -1.2540 0.6748
C -1.0936 -0.3669 1.6983
C -0.8158 -0.8411 3.0520
O 0.2616 -0.6720 2.1272
C 0.9882 -0.6264 -1.4862
N 1.5615 -1.3647 -0.5055
O 0.9888 -0.9483 -2.6573
H 1.3653 3.1157 -0.2280
H 1.7399 3.7559 -1.9218
H 0.9079 1.6605 -2.9010
H 0.5960 0.8597 0.0455
H -2.3646 -1.5608 -1.2845
H -1.9280 -2.2649 0.9715
H -1.2592 0.6928 1.5451
H -1.0407 -1.8704 3.3014
H -0.8191 -0.1381 3.8741
H 1.3546 -1.1899 0.4643
H 1.9047 -2.2715 -0.7686

C=C[C@@H](S/C=C/[C@H]1CO1)c1ccccc1, C13H14OS

Rotational constants (GHz): 1.324, 0.207, 0.197

29
C=C[C@@H](S/C=C/[C@H]1CO1)c1ccccc1 C13H14OS
C -1.9866 1.4535 1.3966
C -0.6769 1.2512 1.2568
C -0.0845 -0.0570 0.8406
S 0.6931 0.0812 -0.8177
C -0.7028 0.4886 -1.7856
C -0.8486 0.0788 -3.0498
C -1.9571 0.5418 -3.8975
C -1.8165 0.6195 -5.3537
O -2.5489 -0.4476 -4.7549
C 0.9855 -0.5411 1.7865
C 0.8223 -1.7476 2.4625
C 1.7943 -2.1983 3.3494
C 2.9420 -1.4452 3.5660
C 3.1140 -0.2410 2.8907
C 2.1419 0.2090 2.0060
H -2.3766 2.4136 1.7012
H -2.6981 0.6572 1.2198
H 0.0245 2.0581 1.4350
H -0.8687 -0.8109 0.7690
H -1.4246 1.1584 -1.3294
H -0.1402 -0.6070 -3.5000
H -2.6767 1.1997 -3.4224
H -2.4119 1.3331 -5.9086
H -0.8746 0.3304 -5.8037
H -0.0699 -2.3364 2.2935
H 1.6547 -3.1364 3.8678
H 3.6984 -1.7941 4.2544
H 4.0060 0.3476 3.0519
H 2.2865 1.1411 1.4756

C=C[C@@H](S/C=C/[C@@H]1CO1)c1cccs1, C11H12OS2

Rotational constants (GHz): 0.746, 0.309, 0.248

26
C=C[C@@H](S/C=C/[C@@H]1CO1)c1cccs1 C11H12OS2
C -3.9953 1.3912 0.6136
C -2.9163 0.8269 1.1502
C -1.7204 0.4087 0.3476
S -0.3779 1.5886 0.7843
C 0.9919 0.8364 0.0009
C 1.9348 1.5402 -0.6329
C 3.1485 0.9048 -1.1678
C 4.3950 1.6568 -1.3313
O 3.5761 1.3633 -2.4609
C -1.3251 -1.0134 0.5806
C -1.2164 -1.9973 -0.3630
C -0.8062 -3.2464 0.1809
C -0.6068 -3.1807 1.5289
S -0.9093 -1.6095 2.1422
H -4.8374 1.6801 1.2247
H -4.0621 1.5751 -0.4505
H -2.8593 0.6517 2.2186
H -1.9340 0.5277 -0.7148
H 1.0854 -0.2387 0.1164
H 1.8350 2.6102 -0.7739
H 3.2187 -0.1694 -1.0366
H 4.4200 2.7008 -1.0440
H 5.3399 1.1296 -1.2980
H -1.4202 -1.8254 -1.4098
H -0.6618 -4.1435 -0.4006
H -0.2968 -3.9676 2.1953